**Computed enthalpies of homolysis of NC(=O)c1ccccc1Br (isolated molecules, 298.15 K, machine-learned potential, ±2 kJ/mol)**

bond	radicals formed	enthalpy of homolysis (kJ/mol)
C-N	[NH2] (amino radical) + O=[C]c1ccccc1Br	406.8
C-C	N[C]=O + Brc1[c]cccc1	413.4
C-Br	NC(=O)c1[c]cccc1 + [Br] (bromine atom)	323.1
N-H	[NH]C(=O)c1ccccc1Br + [H] (hydrogen atom)	463.7
C-H	NC(=O)c1[c]cccc1Br + [H] (hydrogen atom)	474.8
C-H	NC(=O)c1c[c]ccc1Br + [H] (hydrogen atom)	475.0
C-H	NC(=O)c1cc[c]cc1Br + [H] (hydrogen atom)	473.2
C-H	NC(=O)c1ccc[c]c1Br + [H] (hydrogen atom)	475.7